# Computed isomers (gas phase, 298.15 K)

## C11H18F2O (±3 kJ/mol)

| isomer | ΔH relative to the lowest isomer listed (kJ/mol) |
| --- | --- |
| C=CCC(F)(F)[C@@]1(C(C)C)CCOC1 | 61.7 |
| FC(F)[C@@H]1COCC[C@@H]2CCCC[C@H]21 | 0.0 |

## C11H20BrNO3 (±1.1 kJ/mol)

| isomer | ΔH relative to the lowest isomer listed (kJ/mol) |
| --- | --- |
| CC(C)(C)[C@@]1([C@@H](Br)C(O)O)CC[C@@H]1C(N)=O | 5.6 |
| CC(C)(C)[C@@]1([C@H](Br)C(O)O)CC[C@@H]1C(N)=O | 2.0 |
| CC(C)(C)[C@@]1([C@H](Br)C(O)O)CC[C@H]1C(N)=O | 1.7 |
| CC(C)(C)[C@@]1([C@@H](Br)C(O)O)CC[C@H]1C(N)=O | 0.0 |

## C6H9F3O2 (±0.9 kJ/mol)

| isomer | ΔH relative to the lowest isomer listed (kJ/mol) |
| --- | --- |
| COCC/C=C/OC(F)(F)F | 2.5 |
| COCC/C=C\OC(F)(F)F | 0.0 |

## C6H12O3S2 (±2 kJ/mol)

| isomer | ΔH relative to the lowest isomer listed (kJ/mol) |
| --- | --- |
| COCCC(=O)SC[S@@](C)=O | 111.6 |
| CS(=O)(=O)[C@H]1C[C@@H](SCO)C1 | 100.2 |
| CS[C@@H](O)CC(=O)C[S@](C)=O | 75.7 |
| CS(=O)(=O)[C@@H]1CCC[C@@H](S)O1 | 41.7 |
| CS(=O)(=O)O[C@@H]1CCC[C@@H]1S | 0.0 |